Calculated forces (±0.00018 hartree/bohr), one bond to hydrogen stretched or pressed. Atoms in the order of the SMILES, hydrogens last

molecule	bond	relaxed length (bohr)	length (bohr)	force on H, away from its neighbour (hartree/bohr)	energy above the relaxed shape (hartree)
C=CC[C@@H](C(=O)O)C(F)F	C4–H16	2.058	1.811	0.1247	0.0135
C=C[C@@H](C[C@H](C=C)C(C)C)C(C)=O	C2–H16	2.048	1.801	0.1288	0.0140
COC(=O)C(=O)CCC(C)=O	C7–H16	2.063	1.899	0.0711	0.0054
CC#C[C@@H]1C=C(c2ccc(F)cc2)C1	C12–H22	2.040	1.878	0.0763	0.0057